Electron affinities of radicals, computed (gas phase, 298.15 K, ±0.02 eV)

radical: anion; electron affinity (eV)
[O]N1CCN(F)CC1: [O-]N1CCN(F)CC1; 0.954
CC(=O)CC(C)=N[O]: CC(=O)CC(C)=N[O-]; 1.955
CC(=O)[CH]C(C)=NO: CC(=O)[CH-]C(C)=NO; 2.058
[CH2]C(=O)CC(C)=NO: [CH2-]C(=O)CC(C)=NO; 2.071